# Conformers (calculated, isolated molecules, atoms numbered as in the SMILES, hydrogens last, ±0.004 eV)

## CC#C[C@@H]1C[C@H]1/C=C/CC

| conformer | shape | energy above the lowest (eV) |
| --- | --- | --- |
| 1 | C5-C6-C7-C8 -21°; C7-C8-C9-C10 -119° | 0.000 |
| 2 | C5-C6-C7-C8 -21°; C7-C8-C9-C10 120° | 0.001 |
| 3 | C5-C6-C7-C8 -22°; C7-C8-C9-C10 0° | 0.009 |
| 4 | C5-C6-C7-C8 97°; C7-C8-C9-C10 118° | 0.016 |
| 5 | C5-C6-C7-C8 97°; C7-C8-C9-C10 119° | 0.017 |

## CC#C[C@@H]1C[C@H]1/C=C\CC

| conformer | shape | energy above the lowest (eV) |
| --- | --- | --- |
| 1 | C5-C6-C7-C8 129°; C7-C8-C9-C10 -118° | 0.000 |
| 2 | C5-C6-C7-C8 147°; C7-C8-C9-C10 117° | 0.012 |
| 3 | C5-C6-C7-C8 -56°; C7-C8-C9-C10 119° | 0.018 |
| 4 | C5-C6-C7-C8 -52°; C7-C8-C9-C10 -122° | 0.027 |
| 5 | C5-C6-C7-C8 31°; C7-C8-C9-C10 -110° | 0.100 |